Bonds broken and formed, calculated (isolated molecules, 298.15 K, bond dissociation enthalpies in kJ/mol, from a machine-learned potential, ±1.8 kJ/mol):

S=CCCCl + methane, C → CCCC=S + hydrogen chloride, Cl: ΔH -17.7 kJ/mol
  broken: C-Cl in S=CCCCl 351.1, C-H in methane, C 438.0
  formed: C-C in CCCC=S 375.7, Cl-H in hydrogen chloride, Cl 431.1